Calculated proton affinities (isolated molecules, 298.15 K, ±3 kJ/mol)

**O=C(NCF)NCC1CC1**

ion formed: atom, proton affinity (kJ/mol)
[OH+]=C(NCF)NCC1CC1: O, 909

**CC(=O)c1cc2ccc(N(C)C)cc2o1**

CC(=[OH+])c1cc2ccc(N(C)C)cc2o1: O, 949
CC(=O)c1cc2ccc([NH+](C)C)cc2o1: N, 931

**CC(C)C(C)(C1CCSC1)C(F)C(=O)Nc1ncccc1Br**

CC(C)C(C)(C1CCSC1)C(F)C(=O)Nc1[nH+]cccc1Br: N, 955
CC(C)C(C)(C1CCSC1)C(F)C(=[OH+])Nc1ncccc1Br: O, 933
CC(C)C(C)(C1CC[SH+]C1)C(F)C(=O)Nc1ncccc1Br: S, 913

**COCC(C)[N+](=O)[O-]**

C[OH+]CC(C)[N+](=O)[O-]: O, 825

**CC(C)(CCSC1CCSCC1)c1ncsn1**

CC(C)(CCSC1CCSCC1)c1nsc[nH+]1: N, 904
CC(C)(CCSC1CCSCC1)c1ncs[nH+]1: N, 893
CC(C)(CCSC1CC[SH+]CC1)c1ncsn1: S, 878
CC(C)(CC[SH+]C1CCSCC1)c1ncsn1: S, 868

**Cc1nc(S(C)(=O)=O)cc(S(C)(=O)=O)n1**

Cc1nc(S(C)(=O)=O)cc(S(C)(=O)=O)[nH+]1: N, 864
Cc1nc(S(C)(=O)=O)cc(S(C)(=O)=[OH+])n1: O, 807

**COc1ccc(F)nn1**

COc1ccc(F)n[nH+]1: N, 897
COc1ccc(F)[nH+]n1: N, 893
C[OH+]c1ccc(F)nn1: O, 728